## Calculated enthalpies of isomers (gas phase, 298.15 K)

### C10H16NO2PS (±3 kJ/mol)

| isomer | relative enthalpy (kJ/mol) |
| --- | --- |
| CCc1cnc(P(C)C)cc1S(C)(=O)=O | 41 |
| Cc1ccc(N)cc1[P@@](C)CS(C)(=O)=O | 0 |

### C8H9NO2 (±0.9 kJ/mol)

| isomer | relative enthalpy (kJ/mol) |
| --- | --- |
| C=CCOC(=O)/C=C\CC#N | 6 |
| C=CCOC(=O)/C=C/CC#N | 0 |

### C20H32O2S2 (±1.4 kJ/mol)

| isomer | relative enthalpy (kJ/mol) |
| --- | --- |
| CCO[C@@H]1CC[C@@H]2CCC[C@@]21C(=O)[C@]12CCCCS[C@@H]1SCCC2 | 7 |
| CCO[C@@H]1CC[C@@H]2CCC[C@]21C(=O)[C@@]12CCCCS[C@H]1SCCC2 | 71 |
| CCO[C@@H]1CC[C@@H]2CCC[C@]21C(=O)[C@]12CCCCS[C@@H]1SCCC2 | 70 |
| CCO[C@@H]1CC[C@@H]2CCC[C@@]21C(=O)[C@]12CCCCS[C@H]1SCCC2 | 0 |

### C7H11FOS (±1.9 kJ/mol)

| isomer | relative enthalpy (kJ/mol) |
| --- | --- |
| C=C[C@@H](F)S/C=C/COC | 98 |
| C=C[C@@H](CCO)S/C=C\F | 57 |
| C=C[C@@H](CF)OC/C=C/S | 82 |
| C[S@@](=O)C1=CCC[C@@H]1CF | 26 |
| C=C[C@@H](OC)S/C=C\CF | 89 |
| C[S@@](=O)/C=C/[C@H]1C[C@H]1CF | 120 |
| C[S@@](=O)[C@H]1C=CCC[C@@H]1F | 0 |
| C[S@@](=O)/C=C(\CF)C1CC1 | 135 |

### C11H18O2 (±2 kJ/mol)

| isomer | relative enthalpy (kJ/mol) |
| --- | --- |
| CC(C)COC(=O)/C=C/C1CCC1 | 64 |
| CC(C)[C@@H](O)/C=C/C(=O)C1CCC1 | 107 |
| C=C[C@@H](OC/C=C/CO)C1CCC1 | 238 |
| COC(=O)[C@H]1CC[C@H](C2CC2)CC1 | 10 |
| CC(C)(C)[C@@H]1C[C@H](C2CC2)OC1=O | 0 |

### C12H15NO (±1 kJ/mol)

| isomer | relative enthalpy (kJ/mol) |
| --- | --- |
| c1cc2c(cn1)CC[C@@H]1CCOC[C@H]21 | 1 |
| c1cc2c(cn1)CC[C@@H]1CCOC[C@@H]21 | 0 |

### C12H15ClO2 (±3 kJ/mol)

| isomer | relative enthalpy (kJ/mol) |
| --- | --- |
| COC(=O)C[C@@](C)(CCl)c1ccccc1 | 0 |
| C#C[C@@H](Cl)[C@@H]1CC[C@@]2(C=O)CCOC[C@@H]12 | 243 |

### C9H9NO4 (±1 kJ/mol)

| isomer | relative enthalpy (kJ/mol) |
| --- | --- |
| O=[N+]([O-])/C=C(\O)COc1ccccc1 | 0 |
| O=[N+]([O-])/C=C(/O)COc1ccccc1 | 23 |